Isomers of C5H6N2O, computed (isolated molecules, 298.15 K, from a machine-learned potential, ±0.18 kcal/mol)

isomer: enthalpy above the lowest of these (kcal/mol)
C[C@@H]1C(=O)N[C@H]1C#N: 0.1
C[C@@H]1C(=O)N[C@@H]1C#N: 0.0